Reaction energies, calculated (isolated molecules, 298.15 K, ±2 kJ/mol):

reaction: reaction enthalpy (kJ/mol)
- N#CC1=NNCC1 + C = C#N + CC1=NNCC1: 21
- N#CC1=NNCC1 + O = NC(=O)C1=NNCC1: -96
- CN=NCC#N + C = C#N + CCN=NC: 20
- CN=NCC#N + ClCl = N#CCN=NCCl + Cl: -106
- CN(CCl)N=O + O = CN(CO)N=O + Cl: 7
- CN(CCl)N=O + ClCl = O=NN(CCl)CCl + Cl: -111
- N#CC(=CC=O)C1CC1 + BrBr = N#CC(Br)(C(Br)C=O)C1CC1: -75
- N#CC(=CC=O)C1CC1 + Cl = N#CC(C(Cl)C=O)C1CC1: -34